**Reaction energies, calculated (isolated molecules, 298.15 K, ±3 kJ/mol)**

{"reaction": "CC(=O)CC(N)CCN + C = CC(=O)CCN + CCCN", "type": "exchange of groups with methane", "reaction_enthalpy_kj_per_mol": 21.6}
{"reaction": "CC(=O)CC(N)CCN + ClCl = CC(=O)CC(N)C(Cl)CN + Cl", "type": "chlorination of a saturated carbon", "reaction_enthalpy_kj_per_mol": -131.5}
{"reaction": "CC(=O)CC(N)CCN + ClCl = CC(=O)CC(N)CC(N)Cl + Cl", "type": "chlorination of a saturated carbon", "reaction_enthalpy_kj_per_mol": -156.2}
{"reaction": "CC(=O)CC(N)CCN + C#N = CC(O)(C#N)CC(N)CCN", "type": "addition of hydrogen cyanide to the carbonyl group", "reaction_enthalpy_kj_per_mol": -64.6}
{"reaction": "CC(=O)CC(N)CCN + C = CC + NCCC(N)CC=O", "type": "exchange of groups with methane", "reaction_enthalpy_kj_per_mol": 42.5}
{"reaction": "CC(=O)CC(N)CCN + CO = COC(C)(O)CC(N)CCN", "type": "addition of methanol to the carbonyl group", "reaction_enthalpy_kj_per_mol": -48.1}
{"reaction": "CC(=O)CC(N)CCN + O = CC(O)(O)CC(N)CCN", "type": "hydration of the carbonyl group", "reaction_enthalpy_kj_per_mol": -35.8}
{"reaction": "CC(=O)CC(N)CCN + CN = CN=C(C)CC(N)CCN + O", "type": "imine formation with methylamine", "reaction_enthalpy_kj_per_mol": 5.9}
{"reaction": "N#Cc1cnsn1 + O = NC(=O)c1cnsn1", "type": "addition of water to the C≡N bond", "reaction_enthalpy_kj_per_mol": -102.6}
{"reaction": "N#Cc1cnsn1 + ClCl = N#Cc1nsnc1Cl + Cl", "type": "chlorination of the aromatic ring", "reaction_enthalpy_kj_per_mol": -108.2}
{"reaction": "N#Cc1cnsn1 + C = C#N + Cc1cnsn1", "type": "exchange of groups with methane", "reaction_enthalpy_kj_per_mol": 7.8}
{"reaction": "N#Cc1cnsn1 + O[N+](=O)[O-] = N#Cc1nsnc1[N+](=O)[O-] + O", "type": "nitration of the aromatic ring with nitric acid", "reaction_enthalpy_kj_per_mol": -74.3}